Interaction energies, computed (gas phase, molecules kept rigid in the shapes that they have in contact, zero with the same shapes far apart, ±0.4 kJ/mol)

Nc1cnc[nH]1 and trimethylamine (CN(C)C), H···N

| distance (Å) | interaction energy (kJ/mol) |
| --- | --- |
| 1.49 | -17 |
| 1.69 | -38 |
| 1.89 | -43 |
| 2.09 | -41 |
| 2.29 | -35 |
| 2.59 | -27 |
| 2.89 | -19 |
| 3.39 | -11 |
| 3.89 | -7 |
| 4.89 | -3 |
| 5.89 | -1 |
| 7.89 | 0 |

ethane (CC) and ethylene glycol (OCCO), C···O

| distance (Å) | interaction energy (kJ/mol) |
| --- | --- |
| 3.20 | -2 |
| 3.40 | -7 |
| 3.60 | -8 |
| 3.80 | -7 |
| 4.00 | -6 |
| 4.30 | -4 |
| 4.60 | -3 |
| 5.10 | -2 |
| 5.60 | -1 |
| 6.60 | 0 |
| 7.60 | 0 |
| 9.60 | 0 |